Bond dissociation enthalpies (computed, gas phase, 298.15 K, some bonds left out, ±2 kJ/mol)

CC(=O)OC=CS

| bond | radicals formed | bond dissociation enthalpy (kJ/mol) |
| --- | --- | --- |
| C-H | CC(=O)O[C]=CS + [H] (hydrogen atom) | 480.3 |
| C-H | CC(=O)OC=[C]S + [H] (hydrogen atom) | 449.1 |
| C-O | CC([O])=O + [CH]=CS | 421.4 |
| C-H | [CH2]C(=O)OC=CS + [H] (hydrogen atom) | 411.1 |
| C-C | [CH3] (methyl radical) + O=[C]OC=CS | 397.8 |
| C-S | [CH]=COC(C)=O + [SH] (sulfanyl radical) | 374.7 |
| S-H | CC(=O)OC=C[S] + [H] (hydrogen atom) | 330.6 |
| C-O | C[C]=O (acetyl radical) + [O]C=CS | 272.5 |

CC(C)CC(=O)NCN

| bond | radicals formed | bond dissociation enthalpy (kJ/mol) |
| --- | --- | --- |
| N-H | CC(C)CC(=O)[N]CN + [H] (hydrogen atom) | 452.7 |
| N-H | CC(C)CC(=O)NC[NH] + [H] (hydrogen atom) | 430.0 |
| C-H | [CH2]C(C)CC(=O)NCN + [H] (hydrogen atom) | 425.6 |
| C-H | C[C](C)CC(=O)NCN + [H] (hydrogen atom) | 406.2 |
| C-N | CC(C)C[C]=O + [NH]CN | 405.3 |
| C-H | CC(C)[CH]C(=O)NCN + [H] (hydrogen atom) | 395.9 |
| C-H | CC(C)CC(=O)N[CH]N + [H] (hydrogen atom) | 391.4 |
| C-N | CC(C)CC([NH])=O + [CH2]N | 386.9 |
| C-C | [CH3] (methyl radical) + C[CH]CC(=O)NCN | 373.6 |
| C-C | [CH2]C(C)C + NCN[C]=O | 369.5 |
| C-C | C[CH]C (isopropyl radical) + [CH2]C(=O)NCN | 355.2 |
| C-N | [CH2]NC(=O)CC(C)C + [NH2] (amino radical) | 346.8 |

COC1=NNCC1

| bond | radicals formed | bond dissociation enthalpy (kJ/mol) |
| --- | --- | --- |
| C-O | C[O] (methoxy radical) + [C]1=NNCC1 | 446.1 |
| C-H | [CH2]OC1=NNCC1 + [H] (hydrogen atom) | 415.1 |
| C-H | COC1=NN[CH]C1 + [H] (hydrogen atom) | 378.6 |
| C-H | COC1=NNC[CH]1 + [H] (hydrogen atom) | 356.7 |
| N-H | COC1=N[N]CC1 + [H] (hydrogen atom) | 349.1 |
| C-O | [CH3] (methyl radical) + [O]C1=NNCC1 | 216.1 |

C#CC(N)C(=O)OCC

| bond | radicals formed | bond dissociation enthalpy (kJ/mol) |
| --- | --- | --- |
| C-H | [C]#CC(N)C(=O)OCC + [H] (hydrogen atom) | 556.5 |
| C-H | C#CC(N)C(=O)OC[CH2] + [H] (hydrogen atom) | 431.0 |
| N-H | C#CC([NH])C(=O)OCC + [H] (hydrogen atom) | 430.0 |
| C-C | [C]#C + CCOC(=O)[CH]N | 426.9 |
| C-O | C#CC(N)[C]=O + CC[O] | 419.4 |
| C-H | C#CC(N)C(=O)O[CH]C + [H] (hydrogen atom) | 411.2 |
| C-C | C#CC(N)C(=O)O[CH2] + [CH3] (methyl radical) | 380.5 |
| C-C | C#C[CH]N + CCO[C]=O | 302.8 |
| C-H | C#C[C](N)C(=O)OCC + [H] (hydrogen atom) | 300.0 |
| C-N | C#C[CH]C(=O)OCC + [NH2] (amino radical) | 295.5 |

C=CSC(C)C=C

| bond | radicals formed | bond dissociation enthalpy (kJ/mol) |
| --- | --- | --- |
| C-H | [CH]=CC(C)SC=C + [H] (hydrogen atom) | 467.6 |
| C-H | [CH]=CSC(C)C=C + [H] (hydrogen atom) | 464.4 |
| C-H | C=[C]C(C)SC=C + [H] (hydrogen atom) | 458.4 |
| C-H | C=[C]SC(C)C=C + [H] (hydrogen atom) | 434.5 |
| C-H | [CH2]C(C=C)SC=C + [H] (hydrogen atom) | 425.4 |
| C-C | C=CS[CH]C + [CH]=C (vinyl radical) | 395.8 |
| C-S | [CH]=C (vinyl radical) + C=CC(C)[S] | 362.1 |
| C-H | C=CS[C](C)C=C + [H] (hydrogen atom) | 340.3 |
| C-C | C=C[CH]SC=C + [CH3] (methyl radical) | 302.7 |
| C-S | C=C[S] + C=C[CH]C | 223.7 |

C=C(C)CC(OC)OC

| bond | radicals formed | bond dissociation enthalpy (kJ/mol) |
| --- | --- | --- |
| C-H | [CH]=C(C)CC(OC)OC + [H] (hydrogen atom) | 469.8 |
| C-C | C=[C]C + [CH2]C(OC)OC | 416.2 |
| C-C | C=[C]CC(OC)OC + [CH3] (methyl radical) | 415.1 |
| C-H | [CH2]OC(CC(=C)C)OC + [H] (hydrogen atom) | 405.4 |
| C-H | C=C(C)C[C](OC)OC + [H] (hydrogen atom) | 400.5 |
| C-H | C=C(C)[CH]C(OC)OC + [H] (hydrogen atom) | 376.1 |
| C-H | [CH2]C(=C)CC(OC)OC + [H] (hydrogen atom) | 371.7 |
| C-O | C=C(C)C[CH]OC + C[O] (methoxy radical) | 371.6 |
| C-O | C=C(C)CC([O])OC + [CH3] (methyl radical) | 346.3 |
| C-C | [CH2]C(=C)C + CO[CH]OC | 316.4 |

C#CCC=NCC(N)=O

| bond | radicals formed | bond dissociation enthalpy (kJ/mol) |
| --- | --- | --- |
| C-H | [C]#CCC=NCC(N)=O + [H] (hydrogen atom) | 559.4 |
| N-H | C#CCC=NCC([NH])=O + [H] (hydrogen atom) | 485.8 |
| C-C | [C]#C + [CH2]C=NCC(N)=O | 470.5 |
| C-N | C#CCC=NC[C]=O + [NH2] (amino radical) | 426.9 |
| C-H | C#CC[C]=NCC(N)=O + [H] (hydrogen atom) | 413.1 |
| C-H | C#CCC=N[CH]C(N)=O + [H] (hydrogen atom) | 352.5 |
| C-H | C#C[CH]C=NCC(N)=O + [H] (hydrogen atom) | 337.1 |
| C-C | C#C[CH2] + [CH]=NCC(N)=O | 332.4 |
| C-C | C#CCC=N[CH2] + N[C]=O | 323.3 |
| C-N | C#CCC=[N] + [CH2]C(N)=O | 309.9 |

ONc1ccccc1

| bond | radicals formed | bond dissociation enthalpy (kJ/mol) |
| --- | --- | --- |
| C-H | ONc1cc[c]cc1 + [H] (hydrogen atom) | 475.0 |
| C-H | ONc1[c]cccc1 + [H] (hydrogen atom) | 473.8 |
| C-H | ONc1c[c]ccc1 + [H] (hydrogen atom) | 470.6 |
| C-N | [NH]O + [c]1ccccc1 (phenyl radical) | 352.5 |
| N-H | O[N]c1ccccc1 + [H] (hydrogen atom) | 309.4 |
| O-H | [O]Nc1ccccc1 + [H] (hydrogen atom) | 298.0 |
| N-O | [OH] (hydroxyl radical) + [NH]c1ccccc1 | 208.9 |